Proton affinity by substituent, computed (gas phase, 298.15 K, from a machine-learned potential, ±0.5 kcal/mol)

substituent	molecule	product	proton affinity (kcal/mol)
cyano	N#Cc1ccc(F)nn1	N#Cc1ccc(F)[nH+]n1	196.4
trifluoromethyl	Fc1ccc(C(F)(F)F)nn1	Fc1ccc(C(F)(F)F)n[nH+]1	199.9
carboxy	O=C(O)c1ccc(F)nn1	O=C(O)c1ccc(F)[nH+]n1	202.1
carbamoyl	NC(=O)c1ccc(F)nn1	NC(=O)c1ccc(F)[nH+]n1	204.9
acetyl	CC(=O)c1ccc(F)nn1	CC(=O)c1ccc(F)[nH+]n1	205.8
ethynyl	C#Cc1ccc(F)nn1	C#Cc1ccc(F)[nH+]n1	208.6
H	Fc1cccnn1	Fc1cccn[nH+]1	208.7
mercapto	Fc1ccc(S)nn1	Fc1ccc(S)n[nH+]1	209.6
methoxy	COc1ccc(F)nn1	COc1ccc(F)[nH+]n1	213.4
methylthio	CSc1ccc(F)nn1	CSc1ccc(F)[nH+]n1	213.6
cyclopropyl	Fc1ccc(C2CC2)nn1	Fc1ccc(C2CC2)n[nH+]1	215.2
dimethylamino	CN(C)c1ccc(F)nn1	CN(C)c1ccc(F)[nH+]n1	222.5